**Bonds broken and formed (computed, isolated molecules, 298.15 K, bond dissociation enthalpies in kJ/mol, ±3 kJ/mol)**

C#CCCc1cccc(OC(C)=O)c1 + water (O) -> acetic acid (CC(=O)O) + C#CCCc1cccc(O)c1
Broken: C-O in C#CCCc1cccc(OC(C)=O)c1 319, O-H in water (O) 496
Formed: C-O in acetic acid (CC(=O)O) 457, O-H in C#CCCc1cccc(O)c1 366
ΔH = 815 - 823 = -8 kJ/mol

C#Cc1cccc(CCC(C)(C)C)c1 + chloromethane (CCl) -> CCCC(C)(C)C + C#Cc1cccc(Cl)c1
Broken: C-C in C#Cc1cccc(CCC(C)(C)C)c1 430, C-Cl in chloromethane (CCl) 350
Formed: C-C in CCCC(C)(C)C 371, C-Cl in C#Cc1cccc(Cl)c1 404
ΔH = 780 - 775 = 5 kJ/mol